Calculated acidities of C#CC1C2C=CC12 (gas phase, 298.15 K, ±1.8 kJ/mol)

ion formed,atom,deprotonation enthalpy (kJ/mol)
[C-]#CC1C2C=CC12,C,1568.3